A relaxed molecule, calculated positions (Å). Atoms in the order of the SMILES, hydrogens last

C(=C\C1CC1)/C=N/[C@H]1CO1

Bonds of each atom but hydrogen, with their lengths:
C1: C2 1.340, C6 1.449, H11 1.084
C2: C1 1.340, C3 1.465, H12 1.088
C3: C2 1.465, C4 1.512, C5 1.510, H13 1.082
C4: C3 1.512, C5 1.494, H14 1.079, H15 1.079
C5: C3 1.510, C4 1.494, H16 1.079, H17 1.080
C6: C1 1.449, N7 1.278, H18 1.092
N7: C6 1.278, C8 1.417
C8: N7 1.417, C9 1.459, O10 1.429, H19 1.083
C9: C8 1.459, O10 1.437, H20 1.082, H21 1.083
O10: C8 1.429, C9 1.437

21
C(=C\C1CC1)/C=N/[C@H]1CO1
C -0.774 0.027 -0.041
C -0.118 -1.114 0.213
C -0.706 -2.304 0.833
C 0.156 -3.144 1.748
C -0.221 -3.667 0.400
C -0.111 1.165 -0.646
N -0.742 2.250 -0.888
C -0.010 3.321 -1.458
C 0.863 4.153 -0.636
O 1.410 3.230 -1.592
H -1.823 0.140 0.206
H 0.935 -1.179 -0.052
H -1.753 -2.225 1.094
H -0.320 -3.575 2.615
H 1.173 -2.816 1.898
H -0.953 -4.458 0.345
H 0.542 -3.696 -0.364
H 0.950 1.065 -0.886
H -0.507 3.766 -2.311
H 1.007 5.198 -0.875
H 1.004 3.867 0.399